Bonds broken and formed (computed, isolated molecules, 298.15 K, bond dissociation enthalpies in kcal/mol, ±0.6 kcal/mol)

CC(=O)Cc1cccc(P(C)(C)=O)c1 + S → CP(C)(=O)c1cccc(S)c1 + CC(C)=O; broken C-C in CC(=O)Cc1cccc(P(C)(C)=O)c1 97.4, S-H in S 90.9; formed C-S in CP(C)(=O)c1cccc(S)c1 88.0, C-H in CC(C)=O 96.4; ΔH 188.3 - 184.4 = 3.9 kcal/mol

CC(C)c1cccc(P(C)(C)=O)c1 + ClCl → CP(C)(=O)c1cccc(Cl)c1 + CC(C)Cl; broken C-C in CC(C)c1cccc(P(C)(C)=O)c1 101.3, Cl-Cl in ClCl 57.8; formed C-Cl in CP(C)(=O)c1cccc(Cl)c1 96.7, C-Cl in CC(C)Cl 85.3; ΔH 159.1 - 182.0 = -22.9 kcal/mol

COc1cccc(P(C)(C)=O)c1 + Cl → CCl + CP(C)(=O)c1cccc(O)c1; broken C-O in COc1cccc(P(C)(C)=O)c1 66.5, Cl-H in Cl 103.0; formed C-Cl in CCl 83.6, O-H in CP(C)(=O)c1cccc(O)c1 89.0; ΔH 169.5 - 172.6 = -3.1 kcal/mol

CP(C)(=O)c1cccc(-c2ccco2)c1 + ClCl → Clc1ccco1 + CP(C)(=O)c1cccc(Cl)c1; broken C-C in CP(C)(=O)c1cccc(-c2ccco2)c1 128.2, Cl-Cl in ClCl 57.8; formed C-Cl in Clc1ccco1 101.1, C-Cl in CP(C)(=O)c1cccc(Cl)c1 96.7; ΔH 186.0 - 197.8 = -11.8 kcal/mol